Calculated heats of reaction (isolated molecules, 298.15 K, machine-learned potential, ±0.8 kcal/mol):

reaction: reaction enthalpy (kcal/mol); ΔG (kcal/mol); log10 K
CC(=O)NN1CC(C(C)(C)C)CC1=O + ClCl → CC(=O)NN1CC(Cl)(C(C)(C)C)CC1=O + Cl: -30.1; -29.1; 21.3
CC(=O)NN1CC(C(C)(C)C)CC1=O + ClCl → CC(C)(C)C1CC(=O)N(NC(=O)CCl)C1 + Cl: -25.5; -24.3; 17.8
CC(=O)NN1CC(C(C)=O)CC1=O + NO → CC(=O)NN1CC(C(C)=NO)CC1=O + O: -11.9; -9.8; 7.2
CC(=O)NN1CC(C(C)=O)CC1=O + O → CC(=O)NN1CC(C(C)(O)O)CC1=O: -10.3; 2.7; -1.9
CC(=O)NN1CC(C(F)(F)F)CC1=O + O → CC(=O)O + NN1CC(C(F)(F)F)CC1=O: 1.8; -0.3; 0.2
CC(=O)NN1CC(C(F)(F)F)CC1=O + ClCl → O=C(CCl)NN1CC(C(F)(F)F)CC1=O + Cl: -25.2; -24.0; 17.6
CC(=O)NN1CC(C(N)=O)CC1=O + ClCl → NC(=O)C1CC(=O)N(NC(=O)CCl)C1 + Cl: -24.7; -23.7; 17.3
CC(=O)NN1CC(C(N)=O)CC1=O + O → CC(=O)O + NC(=O)C1CC(=O)N(N)C1: 4.8; 2.3; -1.7
CC(=O)NN1CC(C2CC2)CC1=O + C → CC + O=CNN1CC(C2CC2)CC1=O: 9.8; 9.4; -6.9
CC(=O)NN1CC(C2CC2)CC1=O + ClCl → CC(=O)NN1C(=O)CC(C2CC2)C1Cl + Cl: -32.7; -32.6; 23.9
CC(=O)NN1CC(C=O)CC1=O + CN → CN=CC1CC(=O)N(NC(C)=O)C1 + O: -5.1; -3.7; 2.7
CC(=O)NN1CC(C=O)CC1=O + OO → CC(=O)NN1CC(C(=O)O)CC1=O + O: -88.1; -86.5; 63.4
CC(=O)NN1CC(CO)CC1=O + ClCl → CC(=O)NN1C(=O)CC(CO)C1Cl + Cl: -30.4; -31.1; 22.8
CC(=O)NN1CC(CO)CC1=O + O → CC(=O)O + NN1CC(CO)CC1=O: 4.6; 2.0; -1.5
CC(=O)NN1CC(Cl)CC1=O + ClCl → O=C(CCl)NN1CC(Cl)CC1=O + Cl: -25.2; -24.1; 17.7
CC(=O)NN1CC(Cl)CC1=O + ClCl → CC(=O)NN1C(=O)CC(Cl)C1Cl + Cl: -30.2; -29.2; 21.4